Proton affinities (computed, gas phase, 298.15 K, machine-learned potential, ±2 kJ/mol):

CSc1ccoc1C(F)(F)F:

ion formed,atom,proton affinity (kJ/mol)
C[SH+]c1ccoc1C(F)(F)F,S,807.7

CSc1coc(S(C)(=O)=O)c1:

ion formed,atom,proton affinity (kJ/mol)
CSc1coc(S(C)(=O)=[OH+])c1,O,817.4
C[SH+]c1coc(S(C)(=O)=O)c1,S,803.1

CSc1oc(C(C)C)cc1CN:

ion formed,atom,proton affinity (kJ/mol)
CSc1oc(C(C)C)cc1C[NH3+],N,949.1
C[SH+]c1oc(C(C)C)cc1CN,S,866.0

CSc1oc(C(C)C)cc1NC(C)=O:

ion formed,atom,proton affinity (kJ/mol)
CSc1oc(C(C)C)cc1NC(C)=[OH+],O,905.0

CSc1oc(C(F)(F)F)cc1Cl:

ion formed,atom,proton affinity (kJ/mol)
C[SH+]c1oc(C(F)(F)F)cc1Cl,S,781.5

CSc1oc(C=O)cc1OC(C)=O:

ion formed,atom,proton affinity (kJ/mol)
CSc1oc(C=[OH+])cc1OC(C)=O,O,910.0
CSc1oc(C=O)cc1OC(C)=[OH+],O,811.5
C[SH+]c1oc(C=O)cc1OC(C)=O,S,804.6

CSc1oc(Cc2ccccc2)cc1NC(C)=O:

ion formed,atom,proton affinity (kJ/mol)
CSc1oc(Cc2ccccc2)cc1NC(C)=[OH+],O,907.3

CSc1oc(N)cc1C1CC1:

ion formed,atom,proton affinity (kJ/mol)
C[SH+]c1oc(N)cc1C1CC1,S,872.3
CSc1oc([NH3+])cc1C1CC1,N,857.0

Cc1cc(C#N)c(C#N)o1:

ion formed,atom,proton affinity (kJ/mol)
Cc1cc(C#[NH+])c(C#N)o1,N,778.8
Cc1cc(C#N)c(C#[NH+])o1,N,775.4

Cc1cc(C(=O)O)c(Cl)o1:

ion formed,atom,proton affinity (kJ/mol)
Cc1cc(C(O)=[OH+])c(Cl)o1,O,842.0